**Vibrations (calculated, gas phase, harmonic)**

**CP(C)CO[C@H]1O[C@@H](C(C)(C)C)N[C@H]([N+](=O)[O-])[C@]2(F)CCO[C@H]12, C14H26FN2O5P**

Harmonic vibrations (cm^-1): 9, 27, 33, 44, 52, 56, 76, 106, 114, 131, 158, 165, 180, 187, 197, 218, 228, 235, 237, 253, 256, 265, 278, 285, 287, 309, 322, 337, 345, 383, 397, 415, 419, 450, 468, 528, 530, 543, 574, 601, 641, 676, 692, 723, 729, 739, 767, 788, 790, 834, 843, 860, 881, 917, 936, 946, 951, 955, 957, 967, 972, 984, 1007, 1014, 1036, 1043, 1050, 1069, 1081, 1099, 1112, 1127, 1138, 1163, 1191, 1222, 1235, 1246, 1255, 1264, 1269, 1272, 1304, 1307, 1313, 1320, 1327, 1340, 1344, 1361, 1369, 1378, 1392, 1400, 1403, 1409, 1418, 1427, 1436, 1455, 1463, 1470, 1472, 1477, 1482, 1484, 1487, 1494, 1496, 1508, 1512, 1526, 1530, 1534, 1615, 3000, 3010, 3017, 3028, 3030, 3034, 3034, 3037, 3041, 3052, 3069, 3081, 3098, 3100, 3105, 3118, 3122, 3123, 3125, 3128, 3130, 3130, 3133, 3136, 3144, 3567
Zero-point energy: 1076.6 kJ/mol
Entropy at 298.15 K (vibrations below 60 cm^-1 counted as 60): 696.7 J/(mol K)
Rotational constants (GHz): 0.302, 0.194, 0.141

**CP(C)COCc1nccs1, C7H12NOPS**

Harmonic vibrations (cm^-1): 29, 31, 54, 109, 150, 181, 196, 208, 227, 256, 262, 328, 365, 469, 512, 603, 647, 658, 683, 729, 737, 761, 783, 790, 843, 890, 905, 911, 947, 965, 976, 1043, 1077, 1125, 1172, 1219, 1259, 1278, 1314, 1326, 1349, 1356, 1378, 1464, 1472, 1472, 1479, 1484, 1486, 1494, 1549, 2990, 3032, 3034, 3036, 3037, 3099, 3124, 3124, 3129, 3133, 3232, 3263
Zero-point energy: 479.9 kJ/mol
Entropy at 298.15 K (vibrations below 60 cm^-1 counted as 60): 468.5 J/(mol K)
Rotational constants (GHz): 1.907, 0.437, 0.395

**CP(C)COc1ccccc1/N=N/c1ccc2[nH]cc(N)c2c1, C17H19N4OP**

Harmonic vibrations (cm^-1): 6, 25, 27, 30, 49, 75, 82, 130, 150, 164, 169, 174, 177, 192, 203, 204, 227, 239, 264, 269, 274, 303, 349, 361, 398, 432, 437, 493, 498, 515, 549, 557, 588, 590, 598, 637, 650, 683, 717, 728, 735, 752, 760, 763, 766, 781, 791, 796, 820, 826, 846, 854, 868, 902, 917, 926, 953, 956, 967, 974, 977, 995, 1056, 1061, 1066, 1095, 1122, 1132, 1144, 1174, 1195, 1232, 1252, 1262, 1264, 1279, 1306, 1313, 1321, 1323, 1330, 1351, 1368, 1403, 1463, 1471, 1472, 1474, 1480, 1483, 1486, 1491, 1499, 1523, 1534, 1618, 1633, 1639, 1642, 1657, 1672, 3003, 3030, 3034, 3056, 3122, 3124, 3125, 3129, 3186, 3188, 3200, 3202, 3207, 3216, 3221, 3258, 3533, 3630, 3703
Zero-point energy: 876.8 kJ/mol
Entropy at 298.15 K (vibrations below 60 cm^-1 counted as 60): 654.4 J/(mol K)
Rotational constants (GHz): 0.321, 0.145, 0.103